Calculated vibrations (gas phase, harmonic)

**C=CCNC(=O)[C@H](CBr)OC(C)=O, C8H12BrNO3**

Frequencies (harmonic, cm-1): 6, 37, 47, 55, 69, 83, 93, 122, 141, 198, 212, 253, 272, 323, 367, 431, 446, 503, 595, 619, 632, 646, 682, 724, 796, 821, 899, 940, 945, 964, 989, 1013, 1029, 1048, 1075, 1086, 1128, 1176, 1205, 1242, 1263, 1297, 1309, 1316, 1368, 1377, 1389, 1416, 1462, 1474, 1479, 1481, 1487, 1583, 1696, 1742, 1785, 3064, 3067, 3087, 3120, 3130, 3144, 3144, 3165, 3185, 3201, 3240, 3574
Zero-point energy: 124.3 kcal/mol
Entropy at 298.15 K (vibrations below 60 cm^-1 counted as 60): 531.3 J/(mol K)
Rotational constants (GHz): 0.884, 0.282, 0.235

**C1CCC(CN[C@H]2C[C@@H]3CCCO[C@H]3C2)C1, C14H25NO**

Frequencies (harmonic, cm-1): 17, 26, 44, 51, 94, 129, 158, 198, 207, 234, 268, 327, 336, 356, 422, 429, 453, 482, 502, 544, 577, 607, 626, 661, 774, 792, 820, 834, 856, 864, 879, 884, 909, 911, 924, 954, 961, 965, 983, 990, 1022, 1034, 1056, 1062, 1069, 1098, 1105, 1120, 1130, 1140, 1157, 1172, 1178, 1198, 1204, 1217, 1220, 1225, 1243, 1249, 1266, 1277, 1284, 1300, 1305, 1313, 1320, 1327, 1329, 1337, 1346, 1347, 1355, 1375, 1376, 1379, 1388, 1397, 1414, 1418, 1424, 1482, 1486, 1491, 1494, 1496, 1498, 1500, 1503, 1508, 1515, 1526, 2919, 2929, 2957, 2977, 3011, 3018, 3020, 3021, 3033, 3038, 3038, 3048, 3049, 3054, 3064, 3075, 3086, 3088, 3093, 3100, 3106, 3108, 3114, 3116, 3508
Zero-point energy: 237.7 kcal/mol
Entropy at 298.15 K (vibrations below 60 cm^-1 counted as 60): 517.6 J/(mol K)
Rotational constants (GHz): 1.614, 0.181, 0.173

**C1CCC(CN[C@H]2C[C@@H]3CCCO[C@@H]3C2)C1, C14H25NO**

Frequencies (harmonic, cm-1): 2, 10, 47, 50, 78, 141, 154, 177, 197, 234, 260, 316, 341, 355, 397, 429, 466, 484, 501, 564, 603, 628, 667, 710, 777, 789, 834, 846, 855, 866, 873, 883, 894, 911, 914, 926, 956, 958, 967, 993, 1008, 1023, 1043, 1052, 1063, 1080, 1081, 1106, 1123, 1134, 1145, 1161, 1171, 1182, 1195, 1214, 1220, 1232, 1239, 1264, 1273, 1286, 1292, 1297, 1302, 1309, 1315, 1325, 1329, 1334, 1348, 1353, 1356, 1363, 1368, 1379, 1385, 1386, 1402, 1415, 1420, 1476, 1484, 1491, 1494, 1496, 1497, 1501, 1503, 1509, 1514, 1525, 2934, 2973, 2987, 3014, 3018, 3020, 3027, 3032, 3034, 3043, 3044, 3046, 3057, 3061, 3065, 3071, 3083, 3091, 3093, 3098, 3104, 3110, 3113, 3114, 3483
Zero-point energy: 237.6 kcal/mol
Entropy at 298.15 K (vibrations below 60 cm^-1 counted as 60): 519.1 J/(mol K)
Rotational constants (GHz): 1.763, 0.186, 0.181

**C1CCC[C@H]2OCNC[C@H]2CC1, C10H19NO**

Frequencies (harmonic, cm-1): 69, 134, 171, 215, 226, 249, 253, 313, 340, 360, 379, 442, 466, 505, 517, 625, 690, 747, 759, 806, 814, 850, 870, 902, 940, 962, 982, 989, 1012, 1036, 1055, 1062, 1087, 1114, 1125, 1133, 1146, 1169, 1178, 1189, 1221, 1242, 1261, 1275, 1292, 1315, 1322, 1338, 1347, 1364, 1370, 1378, 1382, 1393, 1397, 1403, 1410, 1422, 1427, 1485, 1489, 1493, 1496, 1498, 1499, 1511, 1517, 1524, 2949, 3006, 3016, 3017, 3020, 3021, 3024, 3039, 3044, 3053, 3055, 3061, 3065, 3072, 3081, 3089, 3098, 3100, 3532
Zero-point energy: 180.5 kcal/mol
Entropy at 298.15 K (vibrations below 60 cm^-1 counted as 60): 419.1 J/(mol K)
Rotational constants (GHz): 1.629, 0.689, 0.554

**C1CCC[C@H]2OCNC[C@@H]2CC1, C10H19NO**

Frequencies (harmonic, cm-1): 76, 104, 171, 187, 204, 271, 286, 306, 364, 377, 388, 453, 475, 496, 501, 560, 653, 744, 756, 807, 821, 857, 881, 904, 928, 959, 976, 993, 1009, 1042, 1061, 1073, 1096, 1102, 1120, 1146, 1149, 1161, 1185, 1208, 1224, 1247, 1269, 1278, 1292, 1307, 1321, 1330, 1349, 1356, 1363, 1381, 1383, 1396, 1398, 1405, 1412, 1418, 1419, 1487, 1489, 1491, 1492, 1496, 1504, 1507, 1516, 1521, 2963, 3000, 3008, 3018, 3019, 3020, 3028, 3030, 3036, 3052, 3058, 3068, 3071, 3082, 3083, 3085, 3091, 3130, 3517
Zero-point energy: 180.5 kcal/mol
Entropy at 298.15 K (vibrations below 60 cm^-1 counted as 60): 420.7 J/(mol K)
Rotational constants (GHz): 1.669, 0.679, 0.534

**CNc1cc(N(Cc2nncc3nccnc23)[Si](C)(C)C)on1, C14H19N7OSi**

Frequencies (harmonic, cm-1): 20, 30, 49, 53, 74, 87, 88, 115, 142, 144, 157, 165, 170, 174, 186, 200, 209, 221, 227, 229, 248, 268, 323, 346, 382, 407, 429, 441, 449, 492, 521, 538, 544, 562, 593, 641, 647, 676, 688, 689, 701, 704, 706, 734, 742, 763, 781, 782, 817, 846, 861, 873, 874, 877, 887, 921, 930, 949, 977, 1003, 1004, 1014, 1053, 1066, 1085, 1100, 1153, 1161, 1184, 1207, 1226, 1256, 1285, 1287, 1293, 1315, 1325, 1343, 1352, 1365, 1392, 1423, 1434, 1454, 1455, 1461, 1464, 1467, 1468, 1474, 1484, 1485, 1493, 1503, 1521, 1565, 1587, 1604, 1613, 1621, 1651, 3026, 3026, 3029, 3031, 3079, 3103, 3108, 3110, 3114, 3126, 3131, 3132, 3133, 3149, 3172, 3187, 3193, 3273, 3618
Zero-point energy: 207.0 kcal/mol
Entropy at 298.15 K (vibrations below 60 cm^-1 counted as 60): 664.1 J/(mol K)
Rotational constants (GHz): 0.284, 0.210, 0.140